**Computed enthalpies of homolysis of NC1=CCCC1 (gas phase, 298.15 K, ±1.8 kJ/mol)**

| bond | radicals formed | enthalpy of homolysis (kJ/mol) |
| --- | --- | --- |
| C-H | NC1=[C]CCC1 + [H] | 481.0 |
| C-N | [NH2] + [C]1=CCCC1 | 443.6 |
| C-H | NC1=CC[CH]C1 + [H] | 404.6 |
| N-H | [NH]C1=CCCC1 + [H] | 360.0 |
| C-H | NC1=CCC[CH]1 + [H] | 356.9 |
| C-H | NC1=C[CH]CC1 + [H] | 351.1 |